**Vibrations of FC(F)C/N=C\c1ccccc1, C9H9F2N (computed, gas phase, harmonic)**

Harmonic vibrations (cm^-1): 28, 55, 84, 109, 188, 203, 278, 391, 409, 431, 462, 500, 551, 591, 626, 695, 711, 758, 849, 863, 895, 939, 970, 993, 1011, 1014, 1018, 1050, 1102, 1112, 1126, 1170, 1176, 1202, 1224, 1268, 1323, 1331, 1356, 1401, 1417, 1447, 1472, 1484, 1531, 1628, 1650, 1702, 3030, 3089, 3101, 3121, 3176, 3187, 3197, 3206, 3213
Zero-point energy: 103.1 kcal/mol
Entropy at 298.15 K (vibrations below 60 cm^-1 counted as 60): 429.1 J/(mol K)
Rotational constants (GHz): 1.986, 0.435, 0.407